**Conformers, calculated (gas phase, atoms numbered as in the SMILES, hydrogens last, machine-learned potential, ±0.004 eV)**

O=C(O)c1ccnc(C(=O)O)c1:

conformer,shape,ΔE (eV)
1,O1-C2-O3-H13 0°; O1-C2-C4-C5 0°; N7-C8-C9-O10 -180°; C8-C9-O11-H16 0°; hydrogen bond O11-H···N7 1.99 Å,0.000
2,O1-C2-O3-H13 0°; O1-C2-C4-C5 -180°; N7-C8-C9-O10 -180°; C8-C9-O11-H16 0°; hydrogen bond O11-H···N7 1.99 Å,0.020
3,O1-C2-O3-H13 0°; O1-C2-C4-C5 0°; N7-C8-C9-O10 180°; C8-C9-O11-H16 180°,0.142
4,O1-C2-O3-H13 0°; O1-C2-C4-C5 -179°; N7-C8-C9-O10 178°; C8-C9-O11-H16 180°,0.156
5,O1-C2-O3-H13 0°; O1-C2-C4-C5 0°; N7-C8-C9-O10 2°; C8-C9-O11-H16 -180°,0.197

CC[C@]1(C(=O)Nc2ccccc2)CCCCN1C(C)=O:

conformer,shape,ΔE (eV)
1,C1-C2-C3-C4 -172°; C2-C3-C4-O5 -108°; C3-C4-N6-C7 -178°; C4-N6-C7-C8 173°; C16-N17-C18-C19 -33°; hydrogen bond N6-H···O20 1.87 Å,0.000
2,C1-C2-C3-C4 55°; C2-C3-C4-O5 -108°; C3-C4-N6-C7 -179°; C4-N6-C7-C8 179°; C16-N17-C18-C19 -16°; hydrogen bond N6-H···O20 1.78 Å,0.060
3,C1-C2-C3-C4 -179°; C2-C3-C4-O5 -111°; C3-C4-N6-C7 -177°; C4-N6-C7-C8 -1°; C16-N17-C18-C19 -23°; hydrogen bond N6-H···O20 1.88 Å,0.113
4,C1-C2-C3-C4 -74°; C2-C3-C4-O5 -17°; C3-C4-N6-C7 -178°; C4-N6-C7-C8 -13°; C16-N17-C18-C19 20°,0.141
5,C1-C2-C3-C4 -9°; C2-C3-C4-O5 -96°; C3-C4-N6-C7 -178°; C4-N6-C7-C8 -14°; C16-N17-C18-C19 -14°; hydrogen bond N6-H···O20 1.82 Å,0.158